Distorted molecules: calculated positions (Å), displacements from the relaxed shape (Å), forces (eV/Å, ±0.009) and work on the way back, half of force times distance (eV); atoms in the order of the SMILES, hydrogens last

**CC(=O)C[C@@H]1C(=O)N[C@@H]1OC(F)(F)F**

22
positions, displacements, forces, work
C 0.742 3.024 -0.602 -0.019 0.006 -0.003 0.724 -0.719 1.143 0.011
C 1.087 1.566 -0.518 0.005 0.015 -0.001 2.695 -1.969 1.960 0.009
O 2.079 1.117 0.152 0.052 -0.010 0.042 -3.269 1.560 -2.259 0.140
C 0.148 0.612 -1.252 -0.001 -0.002 0.007 -0.142 0.639 -0.564 0.003
C 0.420 -0.838 -0.996 -0.039 -0.007 -0.037 1.885 0.341 0.911 0.055
C -0.510 -1.894 -1.544 0.008 -0.008 -0.037 0.925 1.310 4.977 0.094
O -0.903 -2.221 -2.569 -0.002 0.007 0.019 -1.579 -1.460 -4.617 0.047
N -0.765 -2.333 -0.247 0.023 -0.003 -0.016 -0.740 -1.012 0.177 0.008
C 0.071 -1.374 0.432 0.017 -0.005 0.002 -1.492 0.339 -1.463 0.015
O -0.667 -0.367 1.144 -0.001 0.012 -0.027 -0.143 0.069 0.999 0.013
C -0.920 -0.641 2.453 0.004 0.063 0.006 -0.202 -2.245 -1.172 0.075
F -1.683 0.283 2.959 -0.005 0.045 -0.015 0.083 0.185 0.121 -0.003
F 0.181 -0.818 3.170 -0.002 0.004 -0.011 0.064 0.562 0.136 0.000
F -1.573 -1.871 2.560 0.001 0.003 0.013 0.293 1.300 -0.104 -0.001
H -0.168 3.157 -0.019 -0.016 -0.055 0.016 -0.054 0.222 -0.073 0.006
H 0.572 3.285 -1.616 0.001 -0.027 0.016 -0.262 0.407 -0.865 0.013
H 1.567 3.590 -0.167 -0.008 -0.011 0.016 -0.234 0.088 -0.096 0.000
H 0.266 0.805 -2.336 0.009 0.009 -0.005 -0.035 -0.019 0.383 0.001
H -0.894 0.892 -1.022 -0.012 0.026 -0.015 0.383 -0.132 -0.005 0.004
H 1.473 -1.079 -1.214 -0.020 -0.014 -0.018 -0.354 0.175 -0.072 -0.003
H -1.371 -3.090 0.089 0.000 -0.020 -0.036 0.524 0.570 -0.076 0.004
H 0.809 -1.793 1.058 -0.033 -0.016 0.002 0.929 -0.213 0.560 0.013

Sum of the work: 0.503 eV. Energy above the relaxed shape: 0.510 eV

**CC(C)(C)/C=C/C=C\C=C/Br**

26
positions, displacements, forces, work
C 1.647 1.346 -2.119 -0.108 -0.077 -0.042 6.648 2.613 1.500 0.491
C 0.463 0.546 -1.750 -0.051 -0.015 0.067 0.798 -0.228 -3.526 0.137
C -0.570 1.549 -1.622 0.128 0.086 0.000 -6.192 1.028 -0.157 0.352
C 0.134 -0.267 -3.062 -0.147 0.085 -0.035 4.353 -3.036 0.517 0.458
C 0.775 -0.357 -0.633 -0.013 -0.050 -0.012 -7.404 4.258 5.030 0.089
C 0.135 -0.315 0.682 0.043 0.043 0.157 0.731 1.349 -7.874 0.573
C 0.406 -1.233 1.623 -0.054 0.017 0.015 2.273 -1.893 0.918 0.071
C -0.249 -1.346 2.759 -0.083 0.037 -0.037 1.224 -2.056 2.990 0.144
C -1.362 -0.622 3.286 -0.026 0.021 0.075 2.467 1.862 -8.421 0.328
C -1.883 -0.763 4.395 0.078 -0.014 0.007 -5.575 0.363 6.980 0.196
Br -1.523 -1.976 5.847 -0.102 -0.058 0.083 0.164 0.512 -0.827 0.058
H 1.585 2.038 -3.000 -0.025 0.002 -0.032 -0.566 -0.732 0.789 0.006
H 2.012 2.097 -1.153 0.060 0.015 0.080 -1.206 -1.902 -2.543 0.152
H 2.741 0.798 -2.334 0.107 0.001 -0.100 -2.991 0.708 0.600 0.190
H -0.813 2.242 -2.652 0.047 0.180 -0.135 0.989 -1.998 3.071 0.364
H -0.515 2.156 -0.701 0.041 0.013 0.080 0.369 0.190 -0.667 0.018
H -1.607 0.932 -1.407 -0.005 0.053 0.035 1.998 1.541 -0.732 -0.023
H 0.094 0.225 -4.047 -0.038 -0.019 -0.119 -0.728 0.233 0.882 0.041
H 1.216 -0.967 -3.262 0.077 0.038 -0.072 -2.927 1.685 0.596 0.102
H -0.579 -1.039 -2.785 0.019 -0.061 0.091 -0.550 0.210 -0.733 0.045
H 1.577 -0.842 -0.757 -0.074 0.120 -0.037 5.951 -4.078 -0.738 0.451
H -0.787 0.212 0.706 -0.015 -0.068 0.050 -0.462 0.799 0.254 0.017
H 1.283 -1.878 1.437 -0.047 -0.006 0.009 -0.549 0.275 0.290 -0.013
H 0.249 -2.071 3.454 0.020 0.026 -0.053 -0.962 0.538 -0.387 -0.008
H -1.853 0.125 2.520 -0.085 0.051 -0.003 0.850 -1.346 1.835 0.073
H -2.826 -0.166 4.578 0.006 0.007 -0.073 1.298 -0.897 0.354 0.012

Sum of the work: 4.324 eV. Energy above the relaxed shape: 4.543 eV

**O=C1OC[C@@H](c2ccccc2)[C@@H]1[N+](=O)[O-]**

24
positions, displacements, forces, work
O 2.871 0.297 2.927 -0.075 0.021 -0.055 8.996 -2.558 6.592 0.545
C 2.010 0.540 2.295 0.000 0.000 0.000 -8.010 1.985 -6.131 0.000
O 1.229 1.628 2.457 0.000 0.000 0.000 -0.699 0.559 -0.185 0.000
C 0.175 1.649 1.479 0.000 0.000 0.000 0.091 0.066 0.111 0.000
C 0.040 0.206 0.985 0.000 0.000 0.000 -0.003 -0.035 -0.087 0.000
C -0.600 0.042 -0.365 0.000 0.000 0.000 0.001 0.001 0.051 0.000
C -0.092 0.690 -1.492 0.000 0.000 0.000 -0.003 0.001 -0.021 0.000
C -0.688 0.513 -2.734 0.000 0.000 0.000 -0.016 -0.006 0.002 0.000
C -1.801 -0.313 -2.864 0.000 0.000 0.000 0.034 0.019 0.012 0.000
C -2.311 -0.962 -1.747 0.000 0.000 0.000 -0.024 -0.017 -0.007 0.000
C -1.712 -0.785 -0.504 0.000 0.000 0.000 -0.008 0.009 0.001 0.000
C 1.485 -0.245 1.091 0.000 0.000 0.000 -0.308 -0.054 -0.290 0.000
N 1.651 -1.708 1.325 0.000 0.000 0.000 -0.024 0.075 -0.026 0.000
O 0.904 -2.230 2.137 0.000 0.000 0.000 0.023 -0.011 0.012 0.000
O 2.527 -2.271 0.692 0.000 0.000 0.000 0.012 -0.020 0.019 0.000
H 0.457 2.331 0.677 0.000 0.000 0.000 -0.018 -0.006 -0.015 0.000
H -0.722 2.013 1.967 0.000 0.000 0.000 -0.025 -0.004 -0.025 0.000
H -0.522 -0.360 1.728 0.000 0.000 0.000 -0.009 -0.001 0.013 0.000
H 0.775 1.334 -1.410 0.000 0.000 0.000 -0.004 -0.006 0.005 0.000
H -0.285 1.019 -3.600 0.000 0.000 0.000 0.002 0.002 -0.002 0.000
H -2.263 -0.450 -3.830 0.000 0.000 0.000 -0.011 -0.003 -0.016 0.000
H -3.172 -1.608 -1.841 0.000 0.000 0.000 0.007 0.004 0.001 0.000
H -2.106 -1.296 0.364 0.000 0.000 0.000 0.003 0.001 -0.009 0.000
H 2.080 -0.012 0.211 0.000 0.000 0.000 -0.008 0.002 -0.005 0.000

Sum of the work: 0.545 eV. Energy above the relaxed shape: 0.485 eV